Conformers, computed (isolated molecules, atoms numbered as in the SMILES, hydrogens last, ±0.4 kJ/mol)

**C=CCCC(=O)OC(=O)CCCl**

| conformer | shape | energy above the lowest (kJ/mol) |
| --- | --- | --- |
| 1 | C1-C2-C3-C4 118°; C2-C3-C4-C5 -59°; C3-C4-C5-O6 -75°; C4-C5-O7-C8 -166°; C5-O7-C8-O9 -146° | 0.0 |
| 2 | C1-C2-C3-C4 -5°; C2-C3-C4-C5 -63°; C3-C4-C5-O6 137°; C4-C5-O7-C8 -55°; C5-O7-C8-O9 -7° | 0.6 |
| 3 | C1-C2-C3-C4 0°; C2-C3-C4-C5 -179°; C3-C4-C5-O6 -1°; C4-C5-O7-C8 172°; C5-O7-C8-O9 142° | 2.6 |
| 4 | C1-C2-C3-C4 -119°; C2-C3-C4-C5 -178°; C3-C4-C5-O6 1°; C4-C5-O7-C8 -170°; C5-O7-C8-O9 -149° | 3.6 |
| 5 | C1-C2-C3-C4 116°; C2-C3-C4-C5 173°; C3-C4-C5-O6 -54°; C4-C5-O7-C8 -58°; C5-O7-C8-O9 -8° | 5.1 |

**C=C[C@H]1C(=O)N[C@H]1O**

| conformer | shape | energy above the lowest (kJ/mol) |
| --- | --- | --- |
| 1 | C1-C2-C3-C4 2°; N6-C7-O8-H15 62° | 0.0 |
| 2 | C1-C2-C3-C4 -148°; N6-C7-O8-H15 66° | 7.4 |
| 3 | C1-C2-C3-C4 131°; N6-C7-O8-H15 -177° | 12.2 |
| 4 | C1-C2-C3-C4 123°; N6-C7-O8-H15 -94° | 13.8 |

**C=C[C@H]1C(=O)N[C@@H]1O**

| conformer | shape | energy above the lowest (kJ/mol) |
| --- | --- | --- |
| 1 | C1-C2-C3-C4 10°; N6-C7-O8-H15 -49° | 0.0 |
| 2 | C1-C2-C3-C4 130°; N6-C7-O8-H15 -50° | 1.3 |
| 3 | C1-C2-C3-C4 -174°; N6-C7-O8-H15 -49° | 7.6 |

**N#CCC[C@H](Br)CC=O**

| conformer | shape | energy above the lowest (kJ/mol) |
| --- | --- | --- |
| 1 | C2-C3-C4-C5 74°; C3-C4-C5-Br6 66°; C4-C5-C7-C8 -63°; C5-C7-C8-O9 -11° | 0.0 |
| 2 | C2-C3-C4-C5 180°; C3-C4-C5-Br6 -66°; C4-C5-C7-C8 -73°; C5-C7-C8-O9 -4° | 0.9 |
| 3 | C2-C3-C4-C5 -77°; C3-C4-C5-Br6 -178°; C4-C5-C7-C8 -86°; C5-C7-C8-O9 -11° | 3.2 |
| 4 | C2-C3-C4-C5 -176°; C3-C4-C5-Br6 -62°; C4-C5-C7-C8 -165°; C5-C7-C8-O9 15° | 4.2 |
| 5 | C2-C3-C4-C5 -58°; C3-C4-C5-Br6 -64°; C4-C5-C7-C8 -69°; C5-C7-C8-O9 114° | 5.0 |